**Conformers, computed (gas phase, atoms numbered as in the SMILES, hydrogens last, machine-learned potential, ±0.1 kcal/mol)**

CCO/C=C/C#N

conformer	shape	energy above the lowest (kcal/mol)
1	C1-C2-O3-C4 -180°; C2-O3-C4-C5 0°	0.00
2	C1-C2-O3-C4 -80°; C2-O3-C4-C5 -1°	1.30
3	C1-C2-O3-C4 -179°; C2-O3-C4-C5 -179°	1.70
4	C1-C2-O3-C4 -77°; C2-O3-C4-C5 172°	1.85

N[C@H]1CN(Cl)CCO1

conformer	shape	energy above the lowest (kcal/mol)
1	H9-N1-C2-C3 -65°; N1 on C2 equatorial; Cl5 on N4 equatorial	0.00
2	H9-N1-C2-C3 -63°; N1 on C2 equatorial; Cl5 on N4 axial	1.68
3	H9-N1-C2-C3 75°; N1 on C2 equatorial; Cl5 on N4 equatorial	3.78
4	H9-N1-C2-C3 -176°; N1 on C2 equatorial; Cl5 on N4 equatorial	3.90
5	H9-N1-C2-C3 -55°; N1 on C2 axial; Cl5 on N4 axial	4.12

CC(C)(C)C1CCN(Br)CC1

conformer	shape	energy above the lowest (kcal/mol)
1	C1-C2-C5-C6 -63°; C2 on C5 equatorial; Br9 on N8 equatorial	0.00
2	C1-C2-C5-C6 63°; C2 on C5 equatorial; Br9 on N8 axial	1.37
3	C1-C2-C5-C6 168°	6.39